**Computed enthalpies of isomers (isolated molecules, 298.15 K, ±0.03 eV)**

**C7H8O4S**

isomer: relative enthalpy (eV)
- O=C(O)C(O)(O)Cc1cccs1: 0.000
- CS(=O)(=O)Oc1ccc(O)cc1: 0.783
- C[S@@](=O)c1ccc(CC(=O)O)o1: 1.494
- C=C/C=C(\C(=O)C=O)S(C)(=O)=O: 2.628

**C14H14S**

- CSc1ccccc1Cc1ccccc1: 0.290
- c1ccc2c3c(ccc2c1)CCSCC3: 0.000
- SCCc1cccc(-c2ccccc2)c1: 0.123
- CSCc1cccc(-c2ccccc2)c1: 0.196
- c1cc(Cc2cccs2)cc(C2CC2)c1: 1.300
- C#C/C=C\S[C@@H](C=C)c1ccc(C)cc1: 3.164
- C=CC[C@@H](c1ccccc1)c1cccs1: 1.144
- c1csc(-c2ccc(C3CCC3)cc2)c1: 1.136